## Calculated tautomers (isolated molecules, 298.15 K, ±0.4 kcal/mol)

| tautomer A | tautomer B | ΔH (A to B) (kcal/mol) | ΔG (A to B) (kcal/mol) | B at equilibrium (%) |
| --- | --- | --- | --- | --- |
| CC#CNC(=O)NO | CC#CNC(O)N=O | 34.0 | 33.9 | <1 |
| CC#CNC(=O)NO | CC#CNC(O)=NO | 9.7 | 9.3 | <1 |
| CC#CNC(=O)NO | CC#CN=C(O)NO | 12.7 | 13.3 | <1 |
| CC#CNC(=O)NOC | CC#CN=C(O)NOC | 10.2 | 10.5 | <1 |
| CC#CNC(=O)NOC | CC#CNC(O)=NOC | 9.0 | 8.2 | <1 |
| CC(=O)CNC(=O)NO | CC(O)=CNC(=O)NO | 6.8 | 8.5 | <1 |
| CC(=O)CNC(=O)NO | C=C(O)CNC(O)=NO | 20.1 | 20.8 | <1 |
| CC(=O)CNC(=O)NO | CC(O)=CNC(O)=NO | 17.2 | 18.5 | <1 |
| CC(=O)CNC(=O)NO | CC(=O)CNC(O)=NO | 9.3 | 9.0 | <1 |